**Calculated geometry (isolated molecules, Å, at the energy minimum)**

CCc1cc(Cl)c2ccccc2c1, C12H11Cl:

Rotational constants (GHz): 0.951, 0.580, 0.372

24
CCc1cc(Cl)c2ccccc2c1
Cl -2.4972 -1.3755 -2.0017
H 0.0334 1.7868 2.5996
C -0.7797 1.4614 1.9641
C -1.2440 -0.8067 -0.9471
H 3.1131 -1.1049 0.2864
H -3.6756 0.2824 -0.3228
H 4.0844 -1.0399 -2.0212
C 0.8123 0.0561 0.7042
H 3.1420 0.4188 -1.6962
H 1.6069 0.3992 1.3557
C 3.0827 -0.6613 -1.8236
H 0.2260 -1.9654 -1.9401
C -1.5646 0.1140 0.0864
H 2.4712 -2.3986 -0.7082
C -0.5001 0.5431 0.9229
H 2.4663 -0.8596 -2.6999
C -2.0513 1.9318 2.1647
H -2.2501 2.6336 2.9622
C 0.0301 -1.2633 -1.1409
H -4.1050 1.8771 1.4954
C -2.8691 0.6121 0.3143
C 2.4846 -1.3148 -0.5792
C 1.0888 -0.8287 -0.3060
C -3.1050 1.5021 1.3311

CCc1cc(Cl)nc(CCl)n1, C7H8Cl2N2:

Rotational constants (GHz): 0.815, 0.638, 0.391

19
CCc1cc(Cl)nc(CCl)n1
C -0.1364 1.5849 -0.5151
C 0.5731 2.6083 -1.3443
C -0.0571 -0.3657 0.6517
Cl -3.7396 1.0857 0.6917
H 1.6072 2.7010 -1.0337
N 0.5878 0.5674 -0.0638
H 0.0539 3.5584 -1.3044
C 1.1275 -2.4419 -0.0511
C -1.4176 -0.2584 0.9097
H -1.9536 -0.9978 1.4839
H 1.6780 -1.8788 -0.8017
H 0.2355 -2.8555 -0.5200
H 1.7484 -3.2680 0.2893
H 1.6597 -1.1500 1.5889
N -1.4441 1.7888 -0.3141
Cl 0.5845 2.0849 -3.0535
H 0.1941 -2.0907 1.8706
C 0.7540 -1.5341 1.1197
C -2.0554 0.8615 0.3962

CCc1cc(F)c(OC(F)(F)F)c2ccccc12, C13H10F4O:

Rotational constants (GHz): 0.654, 0.324, 0.242

28
CCc1cc(F)c(OC(F)(F)F)c2ccccc12
C -0.0946 0.2664 -1.0781
H 0.1181 0.0667 -3.2152
C -1.0987 -0.1466 2.6221
C 0.3658 1.4619 1.4183
H -0.8566 -1.7704 4.0394
H -0.4331 -2.2040 2.3813
O 1.3937 1.8980 -2.0920
C -0.4844 0.3863 1.3561
H -2.1374 -1.7052 0.8205
C -1.6351 -1.3156 -0.0526
C -0.7389 -0.2261 0.0898
F 1.7928 3.0103 0.3746
H -1.4447 -1.8205 -3.3948
H -2.5704 -2.7052 -1.3644
H 0.6552 -1.1989 3.3290
F 3.0409 2.0944 -3.4646
H -1.0385 0.6275 3.3873
C 2.6458 1.4690 -2.3724
H -2.1596 -0.3480 2.4688
C -0.3680 -0.3249 -2.3350
F 3.5086 1.7243 -1.3955
C -1.2417 -1.3763 -2.4309
C 0.9951 1.9468 0.2621
C -0.3937 -1.4075 3.1228
C 0.8001 1.3588 -0.9548
C -1.8805 -1.8779 -1.2791
H 0.5703 1.9616 2.3551
F 2.6895 0.1547 -2.5977

CCc1cc(F)cc(C(=O)Oc2[nH]ccc2C(F)(F)F)c1, C14H11F4NO2:

Rotational constants (GHz): 0.495, 0.174, 0.133

32
CCc1cc(F)cc(C(=O)Oc2[nH]ccc2C(F)(F)F)c1
C 1.4041 -2.3626 0.0664
N -0.9592 3.5914 0.8483
F -3.5326 0.2617 0.2751
H 0.4169 -4.4275 -2.5203
H 3.2588 -3.4081 0.4389
C 2.7434 -0.1349 1.1482
H -0.0513 3.8002 1.2250
H 1.9713 -3.6127 -2.3231
C 0.7728 1.2914 0.8406
F 4.6297 -1.4901 1.4492
C -3.3358 1.2418 -0.6237
C 3.3617 -1.3616 1.0319
C -2.0347 4.4337 0.6899
H 0.5022 -2.6639 -2.5336
C 0.7095 -3.5386 -0.5624
H -4.0384 4.0905 -0.1192
H 3.2586 0.7160 1.5668
H 1.0907 -4.4614 -0.1238
O 1.2995 2.2796 1.2891
C 0.9109 -3.5645 -2.0769
F -4.5400 1.6146 -1.0669
C -1.3004 2.3608 0.3951
C -3.0612 3.7204 0.1314
C 0.7577 -1.1324 0.1740
C -2.5946 2.3911 -0.0605
O -0.5020 1.2565 0.3875
C 1.4237 -0.0317 0.7098
H -1.9725 5.4635 0.9873
H -0.3556 -3.4906 -0.3348
H -0.2659 -1.0318 -0.1571
F -2.6909 0.6699 -1.6549
C 2.7235 -2.4706 0.5026

CCc1cc(F)cc(C(F)F)c1, C9H9F3:

Rotational constants (GHz): 1.102, 0.675, 0.442

21
CCc1cc(F)cc(C(F)F)c1
H 1.6474 0.4208 -0.6101
C -1.2418 -1.1648 -1.4137
H 0.9951 2.3230 3.0677
C 0.6189 -0.4838 -2.9343
H 1.9383 0.3723 1.8340
C -1.0968 -0.7631 0.9747
C 0.6867 -0.0550 -0.4688
H -0.6023 1.9889 2.3932
H -1.5513 -0.8617 1.9507
F 1.4003 0.6210 -3.0484
H 0.6320 -0.1391 2.8870
C -1.7588 -1.2533 -0.1356
F -0.3399 -0.4035 -3.8925
H -1.7957 -1.5528 -2.2546
H 1.2409 -1.3479 -3.1676
C -0.0027 -0.5518 -1.5695
H 0.7077 2.5000 1.3341
C 0.1459 -0.1536 0.8125
C 0.8617 0.4420 1.9932
C 0.4685 1.9021 2.2127
F -2.9541 -1.8398 0.0352

CCc1cc(N(C)[C@H]2C[C@H]3CCOC[C@@H]3C2)ccc1C, C18H27NO:

Rotational constants (GHz): 0.697, 0.152, 0.143

47
CCc1cc(N(C)[C@H]2C[C@H]3CCOC[C@@H]3C2)ccc1C
H 0.2894 -3.1773 -0.7337
C -2.8562 0.1341 0.5540
C -3.4845 1.3365 0.8364
H 3.0036 -1.8134 -0.8832
H -0.0413 2.6293 3.7993
H -3.3230 4.1074 2.5390
H 0.0279 0.3033 -1.3920
C 3.4734 -2.7262 -3.3718
C 2.3361 -0.6593 -3.2312
H 1.6777 0.4394 -0.7947
H -4.5589 3.6304 1.3795
C -0.5446 3.4999 1.8821
H -0.9420 4.4428 1.5042
C -3.4871 3.7545 1.5208
C 2.1317 -2.2833 -1.3603
H 0.1179 4.3886 3.7530
H 3.2032 -0.1700 -2.7641
H 1.5012 -3.1560 0.5576
H -2.2590 -2.2147 1.6227
N -0.8718 -1.2453 0.3898
H -4.5571 1.4146 0.7115
H 0.3210 1.0760 1.2181
H 3.2278 -4.1226 -1.7533
H -3.4276 -0.7138 0.2010
C 2.6272 -3.3788 -2.2819
H -0.9138 -3.2252 1.0962
H -0.6638 -2.0074 2.3649
H 1.7778 -3.8930 -2.7387
H -3.1510 4.5441 0.8473
C -1.1910 -2.2273 1.4252
C 0.5626 -1.2036 0.1178
C -2.7687 2.4602 1.2533
H 4.3775 -2.2958 -2.9199
H 0.5669 -1.6794 -2.6683
H 3.7797 -3.4504 -4.1236
C -0.4816 3.5463 3.4091
C -1.3805 2.3485 1.3880
O 2.7731 -1.7144 -4.0769
H 1.1092 -0.8732 1.0150
C 1.1008 -2.5967 -0.2875
C 0.8977 -0.2709 -1.0808
H -1.4784 3.6409 3.8380
C 1.4171 -1.2071 -2.1640
C -1.4724 0.0136 0.6892
H 0.4665 3.4024 1.4837
H 1.8415 0.0609 -3.8806
C -0.7541 1.1314 1.1097